# Geometry (computed, gas phase, Å, at the energy minimum)

## c1cc2c(nn1)[C@@H]1CCC[C@H]1CC2, C11H14N2

Rotational constants (GHz): 1.589, 0.655, 0.480

27
C11H14N2
N -0.9100 -2.2821 -0.3955
H 0.2078 2.8823 -0.2550
C 2.1390 1.0845 0.9651
H 1.8452 -2.2377 0.7428
H -1.6780 1.9188 -1.7484
H 0.7275 -1.5186 1.8839
C -0.6573 -0.9735 -0.4294
H 2.7694 1.3095 0.1016
C 2.5170 -0.2934 1.5665
H -1.9386 1.8975 -0.0212
N -2.0985 -2.7486 -0.7747
H 2.5436 -0.2517 2.6540
C -1.5983 -0.0141 -0.8488
C 0.7004 0.9046 0.4980
C -1.3228 1.4722 -0.8185
H 0.0403 0.9317 1.3759
H 2.2555 1.9013 1.6760
C 0.1414 1.8363 -0.5575
H 0.7296 1.7266 -1.4728
H -3.9593 -2.3327 -1.4928
H 3.5086 -0.5994 1.2378
C -3.0201 -1.8876 -1.1949
C 1.4336 -1.2920 1.0842
H 1.3455 -0.5381 -0.9175
C 0.7119 -0.5280 -0.0200
C -2.8214 -0.5118 -1.2485
H -3.6118 0.1439 -1.5902

## c1cc2c(nn1)[C@@H]1CCCC[C@@H]1SC2, C11H14N2S

Rotational constants (GHz): 1.202, 0.499, 0.385

28
C11H14N2S
H 1.6641 -2.4364 1.1273
C 1.0471 0.3000 0.8271
H 1.1080 0.7377 -1.2565
C 0.4483 0.1899 -0.5747
H -3.6922 1.9051 0.8664
H 3.2971 -2.3225 0.4959
H 2.7712 -0.3533 1.9353
C -1.7467 1.1200 0.3937
H 3.0925 0.1204 0.2721
C 2.3070 -1.8677 0.4506
S -0.1035 -0.3614 2.0700
C -0.9119 0.8313 -0.6966
H -4.2481 2.2900 -1.5447
N -1.2740 1.0777 -1.9612
C 2.3902 -0.4181 0.9154
H 1.1887 1.3541 1.0822
C -2.9828 1.6572 0.0879
H 0.0131 -1.2702 -2.0796
H 1.6673 -2.9811 -1.2882
H -2.2172 0.6382 2.4203
N -2.4594 1.6012 -2.2454
C 1.7491 -1.9425 -0.9662
C 0.3868 -1.2654 -1.0562
H 2.4450 -1.4505 -1.6528
H -0.3337 -1.8085 -0.4398
C -3.2953 1.8754 -1.2469
H -0.9649 1.8602 2.2344
C -1.3459 0.9194 1.8303

## c1cc2c(nn1)[C@@H]1CCCC[C@H]1SC2, C11H14N2S

Rotational constants (GHz): 1.057, 0.516, 0.363

28
C11H14N2S
H -3.3233 -0.3947 -0.3810
H 4.4622 2.4126 -0.1783
H -1.0688 -2.4367 1.8892
H -0.0695 3.4833 -1.0088
H -2.6566 -0.4390 1.2468
N 3.4993 0.7904 0.5975
C -2.4475 -0.6838 0.2010
H -0.2461 -0.0731 1.6075
C 1.2096 0.6100 0.2476
C -0.9097 -2.5779 0.8161
C -0.0015 -0.2485 0.5531
C 3.4986 1.9325 -0.0828
C -2.1741 -2.1785 0.0644
N 2.3527 0.1404 0.7576
C 2.3499 2.4904 -0.6272
C -1.2398 0.1221 -0.2582
H -0.2171 2.0960 -2.0813
H -1.0542 -0.0929 -1.3172
C 0.2891 -1.7432 0.3803
C 1.1528 1.8216 -0.4624
H -0.6992 -3.6370 0.6648
H 1.1766 -2.0036 0.9513
C -0.1134 2.3955 -1.0360
H 2.3940 3.4312 -1.1600
H -3.0315 -2.7467 0.4269
H 0.5160 -1.9393 -0.6729
S -1.5925 1.8917 -0.1424
H -2.0559 -2.4228 -0.9954

## c1cc2c(nn1)C[C@@H]1NCN[C@H]21, C8H10N4

Rotational constants (GHz): 2.080, 0.801, 0.658

22
C8H10N4
H -1.3260 -1.5463 -1.4442
H -1.8072 -1.2560 1.3511
N 2.7075 -1.0860 -1.7281
C -1.3402 -0.6787 0.5570
H -1.0122 1.4794 -1.0883
H -1.0640 1.8960 1.7856
C 0.6593 -1.1253 -0.7175
C 0.9900 -0.1154 0.1840
H 4.0803 0.2478 -1.0402
C 3.0706 -0.1104 -0.8957
H -2.2154 2.3913 -0.1625
N 1.4773 -1.6013 -1.6471
C -0.7491 -1.6073 -0.5237
N -0.5819 1.6091 0.9417
N -2.3135 0.2814 0.0168
H 2.5805 1.2413 0.7255
C 2.2458 0.4335 0.0903
H -3.0363 0.4360 0.7083
C -0.1538 0.2174 1.0973
H -0.7507 -2.6489 -0.2017
C -1.5596 1.5256 -0.1464
H 0.0985 0.0168 2.1376

## c1cc2c(nn1)CC2, C6H6N2

Rotational constants (GHz): 4.676, 2.195, 1.523

14
C6H6N2
N 0.5387 0.2467 1.8638
H -1.9504 -0.1618 -1.4187
C -1.1712 -0.7381 -0.9252
H -1.3470 -2.0472 0.9094
H -2.3423 -0.5776 1.0016
N 1.6091 0.9981 1.5245
H 1.4153 1.0775 -1.8761
H -0.9546 -1.6293 -1.5097
H 2.7549 1.8696 0.1004
C -1.4223 -1.0046 0.6099
C 1.1272 0.8199 -0.8670
C -0.1779 -0.1754 0.8490
C 1.8736 1.2592 0.2442
C 0.0470 0.0629 -0.5063

## c1cc2c(nn1)CCCCC2, C9H12N2

Rotational constants (GHz): 2.185, 0.929, 0.704

23
C9H12N2
H -1.9920 -1.2487 -0.8596
C 1.7268 -0.0360 0.2708
H 2.5823 1.2465 -1.2106
C 1.5833 0.9998 -0.8481
H 2.5657 0.2226 0.9135
C -1.4564 -0.2379 2.9270
H -1.2014 1.1605 -1.3451
C -0.9637 -0.9000 -0.7582
C -0.7227 0.2578 -1.7335
H -2.7486 -0.8996 1.3349
H 1.1663 1.9209 -0.4330
H -0.3172 -1.7380 -1.0358
H 0.8021 1.2892 -2.8211
C 0.7460 0.5352 -2.0337
H -1.2240 0.0172 -2.6723
C 0.5251 -0.1397 1.1633
C -0.7334 -0.5466 0.6817
H -2.2136 -0.2583 3.6986
C -1.7485 -0.5940 1.6125
N -0.2519 0.1455 3.3288
N 0.7392 0.1915 2.4376
H 1.1955 -0.3742 -2.4451
H 1.9412 -1.0136 -0.1726